## Computed hydration of the carbonyl group with O by substituent (gas phase, 298.15 K, ±0.6 kcal/mol)

substituent: molecule | product | reaction enthalpy (kcal/mol)
- fluoromethyl: O=CCC(CF)CCCl | OC(O)CC(CF)CCCl | -6.3
- H: O=CCCCCCl | OC(O)CCCCCl | -6.6
- bromo: O=CCC(Br)CCCl | OC(O)CC(Br)CCCl | -8.5
- ethyl: CCC(CC=O)CCCl | CCC(CCCl)CC(O)O | -6.2
- isopropenyl: C=C(C)C(CC=O)CCCl | C=C(C)C(CCCl)CC(O)O | -6.6